A distorted molecule, calculated forces (eV/Å, ±0.009) and positions (Å). Atoms in the order of the SMILES, hydrogens last

COc1ccc(/C=C/OCC(=O)O)cc1:

Energy above the relaxed shape: 1.044 eV

atom Fx Fy Fz x y z
C1 -0.163 0.279 -0.782 0.178 2.235 -4.777
O2 1.614 4.467 -7.209 1.073 2.356 -3.689
C3 -2.659 -7.361 11.833 0.820 1.723 -2.706
C4 1.360 1.697 -1.574 -0.312 0.791 -2.440
C5 0.420 0.385 -0.154 -0.505 0.092 -1.251
C6 0.029 -0.047 0.100 0.367 0.230 -0.174
C7 -0.038 0.007 0.002 0.178 -0.472 1.101
C8 0.036 0.016 -0.038 -1.017 -0.865 1.553
O9 0.002 -0.036 0.053 -1.270 -1.536 2.714
C10 -0.039 -0.006 0.020 -0.152 -1.872 3.509
C11 0.044 0.026 -0.022 -0.621 -2.650 4.725
O12 -0.025 0.000 -0.002 0.154 -3.056 5.541
O13 0.006 -0.025 0.040 -1.941 -2.847 4.818
C14 -0.313 -0.007 -0.472 1.472 1.075 -0.336
C15 -0.446 0.714 -2.210 1.683 1.771 -1.512
H16 0.075 0.022 0.131 0.131 1.206 -5.137
H17 0.115 -0.028 0.108 -0.824 2.570 -4.501
H18 -0.018 -0.023 0.022 0.570 2.874 -5.560
H19 -0.241 -0.203 0.050 -1.008 0.652 -3.252
H20 -0.013 0.024 -0.067 -1.343 -0.589 -1.184
H21 -0.002 0.001 0.008 1.068 -0.638 1.695
H22 -0.007 0.007 0.001 -1.937 -0.677 1.020
H23 -0.001 -0.008 -0.003 0.368 -0.977 3.856
H24 0.006 -0.001 -0.005 0.552 -2.494 2.954
H25 -0.004 0.017 -0.034 -2.358 -2.434 4.050
H26 0.025 0.040 -0.053 2.173 1.193 0.481
H27 0.239 0.044 0.263 2.535 2.423 -1.631